**Bonds broken and formed (calculated, isolated molecules, 298.15 K, bond dissociation enthalpies in kJ/mol, from a machine-learned potential, ±3 kJ/mol)**

CS(=O)(=O)c1cccc(C=CCC2CC2)c1 + hydrogen peroxide (OO) → CS(=O)(=O)c1cccc(O)c1 + OC=CCC1CC1; broken C-C in CS(=O)(=O)c1cccc(C=CCC2CC2)c1 492.4, O-O in hydrogen peroxide (OO) 209.5; formed C-O in CS(=O)(=O)c1cccc(O)c1 468.8, C-O in OC=CCC1CC1 456.7; ΔH 701.9 - 925.5 = -223.6 kJ/mol

C=CC(O)=CC(=O)Cc1ccc(C(F)(F)F)cc1 + bromine (BrBr) → O=C(Br)Cc1ccc(C(F)(F)F)cc1 + C=CC(O)=CBr; broken C-C in C=CC(O)=CC(=O)Cc1ccc(C(F)(F)F)cc1 461.6, Br-Br in bromine (BrBr) 192.5; formed C-Br in O=C(Br)Cc1ccc(C(F)(F)F)cc1 289.4, C-Br in C=CC(O)=CBr 354.5; ΔH 654.1 - 643.9 = 10.2 kJ/mol

CC(C)c1cccc(C(C)(C)C)c1Cl + bromine (BrBr) → CC(C)c1cc(Br)cc(C(C)(C)C)c1Cl + hydrogen bromide (Br); broken C-H in CC(C)c1cccc(C(C)(C)C)c1Cl 471.4, Br-Br in bromine (BrBr) 192.5; formed C-Br in CC(C)c1cc(Br)cc(C(C)(C)C)c1Cl 345.1, H-Br in hydrogen bromide (Br) 364.7; ΔH 663.9 - 709.8 = -45.9 kJ/mol

COC(O)(CC(=O)O)Cc1ccc(N)cc1 + chlorine (ClCl) → COC(O)(CC(=O)O)Cc1ccc(N)cc1Cl + hydrogen chloride (Cl); broken C-H in COC(O)(CC(=O)O)Cc1ccc(N)cc1 469.8, Cl-Cl in chlorine (ClCl) 242.0; formed C-Cl in COC(O)(CC(=O)O)Cc1ccc(N)cc1Cl 397.0, H-Cl in hydrogen chloride (Cl) 431.1; ΔH 711.8 - 828.1 = -116.3 kJ/mol

CC(C)(C)CC(=O)C(=O)CCN + hydrogen ([H][H]) → NCCC(=O)C=O + neopentane (CC(C)(C)C); broken C-C in CC(C)(C)CC(=O)C(=O)CCN 350.1, H-H in hydrogen ([H][H]) 435.4; formed C-H in NCCC(=O)C=O 369.5, C-H in neopentane (CC(C)(C)C) 428.9; ΔH 785.5 - 798.4 = -12.9 kJ/mol